Reaction enthalpies from bond strengths (computed, isolated molecules, 298.15 K, bond dissociation enthalpies in kJ/mol, from a machine-learned potential, ±2 kJ/mol)

C=CC(CC#N)OC(C)=N + OO -> N#CO + C=CC(CO)OC(C)=N; broken C-C in C=CC(CC#N)OC(C)=N 511.5, O-O in OO 209.5; formed C-O in N#CO 491.9, C-O in C=CC(CO)OC(C)=N 406.1; ΔH 721.0 - 898.0 = -177.0 kJ/mol

C=CC(CC(C)=O)OC(C)=N + ClCl -> CC(=O)Cl + C=CC(CCl)OC(C)=N; broken C-C in C=CC(CC(C)=O)OC(C)=N 353.3, Cl-Cl in ClCl 242.0; formed C-Cl in CC(=O)Cl 352.4, C-Cl in C=CC(CCl)OC(C)=N 356.3; ΔH 595.3 - 708.7 = -113.4 kJ/mol